Effects of one substituent, computed (gas phase, 298.15 K, ±0.5 kcal/mol)

Bond dissociation enthalpy

substituent,molecule,product,bond dissociation enthalpy (kcal/mol)
4-fluorophenyl,OB(O)OCc1ccc(F)cc1,[O]B(O)OCc1ccc(F)cc1 + [H],120.1
allyl,C=CCCOB(O)O,C=CCCOB([O])O + [H],119.4
methoxycarbonyl,COC(=O)COB(O)O,COC(=O)COB([O])O + [H],119.3
phenyl,OB(O)OCc1ccccc1,[O]B(O)OCc1ccccc1 + [H],119.7
isopropyl,CC(C)COB(O)O,CC(C)COB([O])O + [H],119.7

Proton affinity

substituent,molecule,product,proton affinity (kcal/mol)
H,Clc1ccc(-c2ccn[nH]2)cc1,Clc1ccc(-c2cc[nH+][nH]2)cc1,217.7
2-hydroxyethyl,OCCc1cc(-c2ccc(Cl)cc2)[nH]n1,OCCc1cc(-c2ccc(Cl)cc2)[nH][nH+]1,227.4
propargyl,C#CCc1cc(-c2ccc(Cl)cc2)[nH]n1,C#CCc1cc(-c2ccc(Cl)cc2)[nH][nH+]1,222.3
fluoromethyl,FCc1cc(-c2ccc(Cl)cc2)[nH]n1,FCc1cc(-c2ccc(Cl)cc2)[nH][nH+]1,217.6
vinyl,C=Cc1cc(-c2ccc(Cl)cc2)[nH]n1,C=Cc1cc(-c2ccc(Cl)cc2)[nH][nH+]1,220.3